## Calculated geometry (gas phase, Å, at the energy minimum)

### COC(=O)[C@@H]1[C@H](C(F)F)CN[C@]1(N)F, C7H11F3N2O2

Rotational constants (GHz): 0.810, 0.709, 0.453

25
COC(=O)[C@@H]1[C@H](C(F)F)CN[C@]1(N)F C7H11F3N2O2
N 0.8400 -0.5187 -2.2551
C 1.2716 -1.5574 -1.3060
C -0.9740 0.7950 0.6699
H -0.1277 -2.1414 0.2904
H 0.2243 1.8552 -3.0394
C -2.3707 0.8748 2.5331
H -1.5659 1.1526 3.2083
C 0.3854 0.5848 -1.4927
H 2.3416 -1.5038 -1.0963
O -0.7117 1.9622 0.8088
H -1.3040 -0.5178 -0.9248
F 1.5196 1.1871 -0.8383
F 2.1771 -2.1047 1.3492
O -1.8444 0.1252 1.4316
C 1.4150 -0.9952 1.1332
H -3.0726 0.2125 3.0253
N -0.3096 1.5597 -2.2338
H -2.8692 1.7717 2.1763
H 1.0557 -2.5431 -1.7097
C 0.4682 -1.2825 -0.0105
F 0.7248 -0.7693 2.2829
H 2.0769 -0.1504 0.9623
C -0.4358 -0.1017 -0.4143
H -0.4797 2.3627 -1.6416
H 1.5649 -0.2573 -2.9085

### COC(=O)[C@@H]1[C@@H]2CCC[C@@H](/C=N/O)C[C@@H]2C[C@H]1C(N)=O, C14H22N2O4

Rotational constants (GHz): 0.469, 0.234, 0.194

42
COC(=O)[C@@H]1[C@@H]2CCC[C@@H](/C=N/O)C[C@@H]2C[C@H]1C(N)=O C14H22N2O4
H 0.7649 -2.4242 -1.3609
H 1.0222 4.6320 0.4724
H 2.0885 1.1591 -3.6709
H 2.5052 3.6506 0.3106
O -3.7129 0.7481 2.6239
C -0.1146 0.0662 0.0396
H -1.7270 -2.8509 2.4761
O 0.7224 2.8224 -0.3591
C 0.5010 -0.1384 -3.6581
H -1.7131 -3.0393 0.1823
H -3.6109 1.4614 3.2573
H -0.0335 -2.9159 0.6342
C 0.6398 -0.2661 2.4312
C 0.2573 0.7257 -1.3030
C -0.9636 -2.3454 0.5705
H -0.8180 0.7105 0.5680
H -1.7881 -0.9281 -0.8106
H 0.0410 0.6181 2.6534
C 1.2142 1.8777 -1.1683
H -0.6660 1.1276 -1.7323
C -0.7973 -1.2201 -0.4492
N 1.4147 0.6773 -4.2424
H 1.5261 -0.2116 3.0672
C 0.0382 -1.6697 -1.6650
H -0.5850 -2.1004 -2.4458
C -2.4946 -0.9805 2.0098
C -0.1338 -1.5174 2.8442
H 1.8036 4.4246 -1.1204
H -0.4594 -1.3873 3.8776
C 1.0751 -0.1899 0.9677
C 1.5775 3.9558 -0.1666
N -2.5149 0.0280 2.7850
C -1.3436 -1.9386 2.0033
H 1.8468 -0.5128 -2.0449
O 2.2966 1.9679 -1.7024
H 0.5517 -2.3696 2.8362
H -3.3409 -1.1713 1.3501
H 1.6088 -1.0989 0.6722
C 0.7694 -0.4241 -2.1883
O -0.4613 -0.5869 -4.2548
H 1.7956 0.6271 0.8797
H 1.2179 1.0071 -5.1698

### COC(=O)[C@@H]1[C@@H]2CC[C@@H](C=O)[C@@H]2NC[C@H]1C(N)=O, C12H18N2O4

Rotational constants (GHz): 0.599, 0.326, 0.243

36
COC(=O)[C@@H]1[C@@H]2CC[C@@H](C=O)[C@@H]2NC[C@H]1C(N)=O C12H18N2O4
O 1.4056 2.1872 -0.9711
O 0.7215 0.7821 -2.5756
H -3.6574 0.3467 0.0364
C -0.9887 -1.4034 0.7940
H -3.0290 0.7147 1.6416
H 3.0571 2.1088 0.4945
H 1.5244 -0.8105 2.9043
C -1.5227 0.8288 0.0679
H -0.6453 -1.6206 2.7836
C 1.5159 0.1143 0.9653
C 0.8608 -0.1053 -0.4030
C 3.0330 0.1028 0.8340
O 3.6671 -0.9375 0.8092
H -2.8393 -1.6261 1.8902
N 3.6214 1.3268 0.7817
H -1.0090 1.4653 0.7859
H -0.9876 -0.7827 -1.2490
N -0.3626 -0.9945 2.0410
C 1.0500 1.0841 -1.3156
C -2.7994 0.2321 0.6954
H -3.0112 -3.2414 0.0578
H 1.1896 1.0737 1.3666
H 0.1219 2.6756 -3.1796
H 4.5998 1.3386 0.5510
H -1.7420 1.4320 -0.8125
H 0.4823 1.4745 -4.4519
C 1.0905 -0.9936 1.9223
H 1.4896 -1.9467 1.5545
O -3.7635 -1.7795 -1.0895
C -3.1554 -2.1586 -0.1188
C 0.7907 1.8793 -3.4955
C -2.5130 -1.2618 0.9113
H -0.6813 -2.4174 0.4920
C -0.6497 -0.3814 -0.2910
H 1.3302 -0.9700 -0.8795
H 1.8056 2.2635 -3.5479